**Electron affinities of radicals (computed, gas phase, 298.15 K, ±2 kJ/mol)**

| radical | anion | electron affinity (kJ/mol) |
| --- | --- | --- |
| N#C[CH]C#CCCc1ccccc1 | N#C[CH-]C#CCCc1ccccc1 | 192.8 |
| CC(=O)O[C](CCCO)C(N)=O | CC(=O)O[C-](CCCO)C(N)=O | 196.9 |
| [CH2]C(=O)OC(CCCO)C(N)=O | [CH2-]C(=O)OC(CCCO)C(N)=O | 247.5 |
| CC(=O)OC(CCCO)C([NH])=O | CC(=O)OC(CCCO)C([NH-])=O | 342.0 |